**Calculated conformers of C[Si](C)(CCN[C@@H]1CN[C@@H]2NCC[C@H]21)c1oc(NCNN)cc1F (isolated molecules, atoms numbered as in the SMILES, hydrogens last, from a machine-learned potential, ±0.1 kcal/mol)**

| conformer | shape | energy above the lowest (kcal/mol) |
| --- | --- | --- |
| 1 | C1-Si2-C4-C5 -168°; Si2-C4-C5-N6 -85°; C4-C5-N6-C7 150°; C5-N6-C7-C8 47°; C1-Si2-C15-O16 -163°; hydrogen bond N18-H···N11 1.99 Å | 0.00 |
| 2 | C1-Si2-C4-C5 -109°; Si2-C4-C5-N6 -77°; C4-C5-N6-C7 175°; C5-N6-C7-C8 -65°; C1-Si2-C15-O16 -166°; hydrogen bond N21-H···N9 2.14 Å | 2.78 |
| 3 | C1-Si2-C4-C5 -76°; Si2-C4-C5-N6 58°; C4-C5-N6-C7 169°; C5-N6-C7-C8 170°; C1-Si2-C15-O16 48° | 2.81 |
| 4 | C1-Si2-C4-C5 -85°; Si2-C4-C5-N6 56°; C4-C5-N6-C7 -178°; C5-N6-C7-C8 -169°; C1-Si2-C15-O16 -175° | 5.55 |
| 5 | C1-Si2-C4-C5 178°; Si2-C4-C5-N6 156°; C4-C5-N6-C7 172°; C5-N6-C7-C8 72°; C1-Si2-C15-O16 83° | 7.13 |